Calculated reaction enthalpies from bond strengths (isolated molecules, 298.15 K, bond dissociation enthalpies in kJ/mol, ±2 kJ/mol):

OCc1cccnc1F + ammonia, N -> NF + 3-hydroxymethylpyridine, OCc1cccnc1: ΔH 237.8 kJ/mol
  broken: F-C in OCc1cccnc1F 528.3, N-H in ammonia, N 448.6
  formed: F-N in NF 291.8, C-H in 3-hydroxymethylpyridine, OCc1cccnc1 447.3